## Computed deprotonation enthalpies (isolated molecules, 298.15 K, ±0.03 eV)

### CC(C)(C)C1NCCCO1

ion formed	atom	deprotonation enthalpy (eV)
CC(C)(C)C1[N-]CCCO1	N	16.468

### CC(C)(C)C1OCCNCC1CC1(OC(F)(F)F)CCCC1

ion formed	atom	deprotonation enthalpy (eV)
CC(C)(C)C1OCC[N-]CC1CC1(OC(F)(F)F)CCCC1	N	16.512

### CC(C)(C)C1SCCCC1NC(=O)N(CO)c1cncnn1

ion formed	atom	deprotonation enthalpy (eV)
CC(C)(C)C1SCCCC1[N-]C(=O)N(CO)c1cncnn1	N	14.728

### CC(C)(C)C1SCCc2c(F)oc(C(=O)Nc3cc(CN)[nH]n3)c21

ion formed	atom	deprotonation enthalpy (eV)
CC(C)(C)C1SCCc2c(F)oc(C(=O)Nc3cc(CN)[n-]n3)c21	N	14.868
CC(C)(C)C1SCCc2c(F)oc(C(=O)[N-]c3cc(CN)[nH]n3)c21	N	14.932
CC(C)(C)C1SCCc2c(F)oc(C(=O)Nc3cc(C[NH-])[nH]n3)c21	N	16.336

### CC(C)(C)CC(C)(C)C1(C(F)(F)F)CCNc2n[nH]nc2C1NO

ion formed	atom	deprotonation enthalpy (eV)
CC(C)(C)CC(C)(C)C1(C(F)(F)F)CCNc2n[n-]nc2C1NO	N	14.490
CC(C)(C)CC(C)(C)C1(C(F)(F)F)CC[N-]c2n[nH]nc2C1NO	N	15.531
CC(C)(C)CC(C)(C)C1(C(F)(F)F)CCNc2n[nH]nc2C1N[O-]	O	15.568
CC(C)(C)CC(C)(C)C1(C(F)(F)F)CCNc2n[nH]nc2C1[N-]O	N	15.970